# Conformers (calculated, gas phase, atoms numbered as in the SMILES, hydrogens last, machine-learned potential, ±0.1 kcal/mol)

## CN[C@@]1(OC)CC[C@H](Oc2ccccc2Sc2cnccn2)C1

conformer: shape | ΔE (kcal/mol)
- 1: C1-N2-C3-O4 51°; N2-C3-O4-C5 61°; C7-C8-O9-C10 85°; C8-O9-C10-C11 -17°; C14-C15-S16-C17 125° | 0.00
- 2: C1-N2-C3-O4 -50°; N2-C3-O4-C5 -59°; C7-C8-O9-C10 171°; C8-O9-C10-C11 3°; C14-C15-S16-C17 -121° | 0.13
- 3: C1-N2-C3-O4 55°; N2-C3-O4-C5 176°; C7-C8-O9-C10 81°; C8-O9-C10-C11 -2°; C14-C15-S16-C17 120° | 0.56
- 4: C1-N2-C3-O4 51°; N2-C3-O4-C5 176°; C7-C8-O9-C10 71°; C8-O9-C10-C11 10°; C14-C15-S16-C17 -123° | 1.84
- 5: C1-N2-C3-O4 -72°; N2-C3-O4-C5 -63°; C7-C8-O9-C10 86°; C8-O9-C10-C11 -16°; C14-C15-S16-C17 127° | 1.95

## C=CCC(=C)/C=C/c1ccc(C(F)(F)F)cc1

- 1: C1-C2-C3-C4 132°; C2-C3-C4-C5 108°; C3-C4-C6-C7 -2°; C6-C7-C8-C9 -169°; C10-C11-C12-F13 -11° | 0.00
- 2: C1-C2-C3-C4 117°; C2-C3-C4-C5 -9°; C3-C4-C6-C7 2°; C6-C7-C8-C9 16°; C10-C11-C12-F13 102° | 0.08
- 3: C1-C2-C3-C4 -122°; C2-C3-C4-C5 105°; C3-C4-C6-C7 -5°; C6-C7-C8-C9 168°; C10-C11-C12-F13 -162° | 0.51
- 4: C1-C2-C3-C4 117°; C2-C3-C4-C5 110°; C3-C4-C6-C7 -149°; C6-C7-C8-C9 -170°; C10-C11-C12-F13 83° | 2.18
- 5: C1-C2-C3-C4 118°; C2-C3-C4-C5 118°; C3-C4-C6-C7 150°; C6-C7-C8-C9 166°; C10-C11-C12-F13 -52° | 2.51

## C=CCC(=C)/C=C\c1ccc(C(F)(F)F)cc1

- 1: C1-C2-C3-C4 -118°; C2-C3-C4-C5 118°; C3-C4-C6-C7 131°; C6-C7-C8-C9 -41°; C10-C11-C12-F13 -159° | 0.00
- 2: C1-C2-C3-C4 -119°; C2-C3-C4-C5 21°; C3-C4-C6-C7 -16°; C6-C7-C8-C9 -56°; C10-C11-C12-F13 24° | 0.22
- 3: C1-C2-C3-C4 112°; C2-C3-C4-C5 111°; C3-C4-C6-C7 135°; C6-C7-C8-C9 -45°; C10-C11-C12-F13 30° | 0.26
- 4: C1-C2-C3-C4 115°; C2-C3-C4-C5 112°; C3-C4-C6-C7 137°; C6-C7-C8-C9 138°; C10-C11-C12-F13 -35° | 0.26
- 5: C1-C2-C3-C4 13°; C2-C3-C4-C5 -105°; C3-C4-C6-C7 10°; C6-C7-C8-C9 -103°; C10-C11-C12-F13 -149° | 0.33

## CS[C@@H]1CCC=C[C@H]1C(C)(C)C

- 1: C1-S2-C3-C4 -61°; C7-C8-C9-C10 -47° | 0.00
- 2: C1-S2-C3-C4 -161°; C7-C8-C9-C10 -165° | 0.18
- 3: C1-S2-C3-C4 -73°; C7-C8-C9-C10 -180° | 1.76
- 4: C1-S2-C3-C4 58°; C7-C8-C9-C10 60° | 2.03

## COc1ccc([C@@H]2CC[C@H](OC)C2)cc1

- 1: C1-O2-C3-C4 1°; C5-C6-C7-C8 -116°; C9-C10-O11-C12 170° | 0.00
- 2: C1-O2-C3-C4 0°; C5-C6-C7-C8 -113°; C9-C10-O11-C12 76° | 0.13
- 3: C1-O2-C3-C4 -1°; C5-C6-C7-C8 64°; C9-C10-O11-C12 169° | 0.18
- 4: C1-O2-C3-C4 0°; C5-C6-C7-C8 66°; C9-C10-O11-C12 77° | 0.28

## COCC(=O)OCC(C)(C)C

- 1: C1-O2-C3-C4 -74°; O2-C3-C4-O5 1°; C3-C4-O6-C7 180°; C4-O6-C7-C8 -179°; O6-C7-C8-C9 61° | 0.00
- 2: C1-O2-C3-C4 -74°; O2-C3-C4-O5 1°; C3-C4-O6-C7 -179°; C4-O6-C7-C8 106°; O6-C7-C8-C9 59° | 0.19
- 3: C1-O2-C3-C4 74°; O2-C3-C4-O5 0°; C3-C4-O6-C7 -179°; C4-O6-C7-C8 106°; O6-C7-C8-C9 59° | 0.23
- 4: C1-O2-C3-C4 -72°; O2-C3-C4-O5 163°; C3-C4-O6-C7 -179°; C4-O6-C7-C8 176°; O6-C7-C8-C9 178° | 0.39
- 5: C1-O2-C3-C4 -75°; O2-C3-C4-O5 169°; C3-C4-O6-C7 -178°; C4-O6-C7-C8 -108°; O6-C7-C8-C9 -180° | 0.90